Computed electron affinities of radicals (isolated molecules, 298.15 K, ±0.5 kcal/mol)

radical          anion             electron affinity (kcal/mol)
O=C1OC(O)C[C]1S  O=C1OC(O)C[C-]1S  43.0
O=C1OC(O)CC1[S]  O=C1OC(O)CC1[S-]  72.6